Distorted molecules, calculated positions (bohr) and forces (hartree/bohr, ±0.00018). Atoms in the order of the SMILES, hydrogens last

N[C@H](O)C(=O)NC[C@@H]1CO1

Energy above the relaxed shape: 0.1453 hartree

atom x y z Fx Fy Fz
N1 2.568 0.661 -5.126 -0.0277 -0.0148 0.0182
C2 0.087 -0.286 -4.457 0.0534 -0.0620 0.1172
O3 -1.810 0.378 -5.811 -0.0897 0.0386 -0.0358
C4 -0.571 0.340 -1.447 -0.0291 0.0061 -0.1071
O5 -2.680 0.837 -0.793 -0.0616 0.0024 -0.0034
N6 1.235 0.478 0.051 0.2030 -0.0264 -0.0001
C7 1.108 1.192 2.504 0.0386 0.0403 0.1422
C8 0.406 -0.935 4.574 -0.0436 -0.0092 -0.0206
C9 -2.518 -1.357 4.865 0.2167 -0.0671 0.0845
O10 -0.390 -0.356 7.097 -0.0271 0.0030 -0.0633
H11 2.966 -0.342 -6.694 0.0112 0.0168 -0.0107
H12 2.247 2.533 -5.305 0.0133 0.0032 -0.0179
H13 0.168 -2.419 -4.214 0.0100 0.0141 -0.0130
H14 -3.251 0.694 -4.618 0.0181 -0.0024 -0.0168
H15 3.319 0.299 -0.659 -0.0856 0.0016 0.0132
H16 3.139 2.093 3.409 -0.0508 -0.0267 -0.0362
H17 -0.178 2.770 2.833 -0.0053 -0.0028 -0.0041
H18 1.668 -2.612 4.414 -0.0112 0.0114 0.0025
H19 -3.633 -0.245 4.139 -0.1125 0.1258 -0.0657
H20 -3.003 -3.071 5.536 -0.0200 -0.0520 0.0169

C#CCC[C@H](C=O)OC(C)=O

Energy above the relaxed shape: 0.0415 hartree

atom x y z Fx Fy Fz
C1 1.122 5.397 3.590 -0.0022 -0.0023 -0.0030
C2 2.076 3.423 3.000 -0.0107 0.0369 0.0257
C3 3.168 1.073 2.574 0.0332 -0.0333 -0.0804
C4 1.287 -1.104 2.707 0.0357 -0.0263 -0.0289
C5 -0.851 -1.007 0.918 -0.0421 0.0612 -0.0098
C6 -2.916 -2.915 1.366 0.0071 -0.0488 -0.0266
O7 -3.325 -4.664 -0.155 0.0008 0.0436 0.0407
O8 0.028 -1.012 -1.609 -0.0222 0.0038 0.0082
C9 -1.762 -0.180 -3.326 0.1207 -0.0474 -0.0739
C10 -0.512 -0.568 -5.982 -0.0356 -0.0123 0.0050
O11 -3.756 0.611 -3.092 -0.0877 0.0337 0.0408
H12 0.194 7.086 4.043 -0.0040 0.0104 0.0017
H13 4.842 0.564 3.625 0.0007 0.0070 0.0121
H14 4.016 1.258 0.464 -0.0199 -0.0124 0.0419
H15 2.359 -2.874 2.276 -0.0079 0.0103 0.0085
H16 0.539 -1.188 4.521 -0.0112 -0.0049 0.0369
H17 -1.902 0.935 1.213 0.0172 -0.0307 -0.0024
H18 -3.881 -2.714 3.243 0.0005 -0.0038 -0.0135
H19 -1.869 -0.012 -7.491 0.0136 0.0067 0.0141
H20 1.296 0.324 -6.073 0.0089 0.0071 -0.0036
H21 -0.287 -2.598 -6.301 0.0051 0.0014 0.0065

O=C(Cc1ccc([N+](=O)[O-])cc1)OO[N+](=O)[O-]

Energy above the relaxed shape: 0.2493 hartree

atom x y z Fx Fy Fz
O1 -1.497 -5.299 -0.928 -0.4236 -0.1692 0.0398
C2 0.277 -4.558 -1.156 0.4266 0.1589 -0.0324
C3 1.484 -2.618 -2.991 0.0151 0.0042 0.0956
C4 0.631 -0.126 -1.915 0.0648 0.0343 0.0315
C5 -1.684 0.692 -2.320 -0.0778 0.0380 -0.0041
C6 -2.489 3.236 -1.233 -0.0585 -0.1295 -0.1026
C7 -0.755 4.396 -0.156 0.0947 0.1449 0.1110
N8 -1.555 7.120 0.908 -0.0105 0.0181 0.0541
O9 -3.842 7.782 0.628 0.0646 -0.0107 0.0010
O10 0.032 8.236 2.476 -0.0549 -0.0363 -0.0642
C11 1.765 3.865 0.669 -0.1240 -0.1740 -0.1420
C12 2.466 1.535 -0.370 -0.0136 -0.0329 -0.0119
O13 2.314 -5.316 0.797 0.0376 0.0824 -0.0689
O14 1.496 -6.855 2.443 -0.0279 -0.1073 0.0461
N15 -0.110 -5.808 4.389 0.1244 0.3382 -0.2324
O16 -0.257 -3.354 4.229 0.0066 -0.0495 -0.0135
O17 -0.904 -6.886 5.821 -0.1354 -0.2476 0.2489
H18 3.521 -2.671 -2.763 0.0007 -0.0094 -0.0151
H19 0.621 -2.963 -4.657 -0.0142 -0.0098 -0.0613
H20 -3.081 -0.478 -3.487 0.0203 0.0217 0.0202
H21 -4.227 4.040 -1.829 -0.0121 0.0054 0.0052
H22 2.862 4.903 1.508 0.1095 0.1148 0.0929
H23 4.325 0.594 -0.108 -0.0125 0.0154 0.0022

CC#C[C@H]1N[C@@H]1C

Energy above the relaxed shape: 0.0817 hartree

atom x y z Fx Fy Fz
C1 -1.816 5.704 -2.849 0.0500 0.0291 0.1679
C2 -1.222 3.168 -2.193 -0.0294 0.1249 -0.0416
C3 -0.776 1.163 -1.556 0.0523 -0.1890 0.0654
C4 0.098 -1.457 -0.826 -0.0567 0.0148 0.0305
N5 2.698 -2.009 -0.601 0.0037 -0.0411 0.0164
C6 1.098 -2.286 1.858 0.0213 0.1317 -0.0514
C7 0.576 -4.559 3.172 -0.0022 0.0255 0.0713
H8 -2.584 5.845 -4.458 -0.0693 0.0177 -0.1182
H9 -2.887 6.572 -1.043 0.0114 -0.0162 -0.0499
H10 -0.080 6.819 -2.801 0.0010 -0.0005 -0.0059
H11 -1.376 -2.917 -1.265 0.0271 0.0081 -0.0185
H12 3.763 -0.416 -0.591 -0.0064 -0.0004 0.0042
H13 1.398 -0.569 3.084 -0.0031 -0.0204 -0.0134
H14 2.119 -4.714 4.585 -0.0081 -0.0198 -0.0124
H15 -1.174 -4.310 4.312 0.0093 0.0005 -0.0071
H16 0.219 -5.935 1.923 -0.0008 -0.0648 -0.0373

CC[C@H]1C(=O)N[C@H]1c1ccc([N+](=O)[O-])cc1

Energy above the relaxed shape: 0.3819 hartree

atom x y z Fx Fy Fz
C1 0.315 -4.720 -4.950 -0.0632 0.2045 -0.1444
C2 0.191 -2.430 -3.078 -0.0419 -0.0866 0.0187
C3 0.199 0.134 -3.777 0.0265 0.0287 -0.1886
C4 -2.194 1.150 -5.085 -0.1693 -0.0925 -0.0886
O5 -4.133 0.468 -6.680 0.1201 0.0296 0.0577
N6 -2.751 2.553 -3.155 0.0691 0.0555 0.0805
C7 -0.039 2.348 -2.189 0.0332 0.0852 -0.0359
C8 0.350 1.888 0.315 -0.1337 -0.0742 0.2004
C9 2.254 1.974 2.134 -0.0389 -0.0028 -0.0367
C10 2.817 1.422 4.507 -0.1554 -0.0301 -0.0278
C11 0.555 0.570 5.616 0.1967 0.0061 0.1296
N12 0.891 -0.030 8.323 -0.0234 -0.0353 0.0925
O13 3.197 -0.137 9.305 -0.0988 0.0057 -0.0410
O14 -1.307 -0.582 9.673 0.1038 0.0253 -0.0562
C15 -1.526 0.660 4.622 -0.2405 -0.0259 -0.1347
C16 -1.956 0.945 1.803 0.1320 0.0379 0.0524
H17 1.880 -4.180 -6.383 -0.0241 -0.0245 0.0236
H18 0.343 -6.245 -4.067 0.0124 -0.1375 0.0748
H19 -1.754 -4.514 -6.135 0.0601 -0.0143 0.0265
H20 -1.207 -3.002 -1.633 -0.0073 0.0139 -0.0089
H21 1.751 -2.843 -2.110 0.0743 -0.0033 0.0480
H22 1.397 0.470 -5.749 0.0007 -0.0111 0.0559
H23 -3.710 4.039 -2.573 -0.0282 0.0160 -0.0148
H24 1.362 4.147 -2.537 -0.0355 -0.0396 -0.0135
H25 3.652 2.451 1.217 0.1606 0.0581 -0.0870
H26 4.423 1.415 5.332 0.1079 0.0048 0.0496
H27 -3.326 0.098 5.643 0.0299 0.0100 -0.0083
H28 -3.713 1.123 1.136 -0.0670 -0.0035 -0.0239

C/N=C(/CN)NC(C)=O

Energy above the relaxed shape: 0.0064 hartree

atom x y z Fx Fy Fz
C1 -4.662 1.793 0.876 0.0006 0.0005 -0.0003
N2 -3.675 0.376 -1.258 -0.0002 0.0002 0.0004
C3 -1.317 -0.105 -1.344 0.0008 -0.0010 -0.0015
C4 -0.310 -1.635 -3.528 -0.0003 0.0005 0.0000
N5 0.400 -4.217 -2.908 0.0003 -0.0002 0.0002
N6 0.348 0.709 0.565 0.0370 -0.0474 -0.0658
C7 2.921 0.358 0.787 0.0009 -0.0008 -0.0008
C8 4.033 1.548 3.132 -0.0013 -0.0001 0.0000
O9 4.190 -0.834 -0.700 0.0005 0.0000 -0.0001
H10 -4.310 0.838 2.677 0.0002 -0.0002 0.0001
H11 -6.691 1.992 0.661 -0.0001 0.0000 0.0000
H12 -3.852 3.697 0.976 0.0000 -0.0004 0.0001
H13 1.321 -0.703 -4.358 0.0000 0.0000 0.0000
H14 -1.834 -1.661 -4.906 0.0001 -0.0001 -0.0001
H15 -1.015 -5.095 -1.973 0.0000 -0.0001 0.0000
H16 1.960 -4.212 -1.806 -0.0001 0.0000 -0.0001
H17 -0.389 1.635 1.851 -0.0389 0.0491 0.0681
H18 3.159 3.358 3.572 0.0001 -0.0002 0.0000
H19 3.741 0.280 4.729 0.0001 0.0002 -0.0002
H20 6.046 1.795 2.848 0.0004 0.0000 -0.0001

COc1ccc(CC(=O)/C=C(/O)CO)cc1

Energy above the relaxed shape: 0.0186 hartree

atom x y z Fx Fy Fz
C1 -4.569 -7.090 -4.856 0.0482 0.0143 0.0365
O2 -5.311 -5.246 -2.943 0.0076 -0.0259 -0.0226
C3 -3.443 -4.360 -1.415 -0.0344 0.0206 0.0034
C4 -0.920 -4.882 -1.557 0.0025 -0.0189 -0.0158
C5 0.782 -3.788 0.084 0.0212 -0.0029 -0.0048
C6 -0.001 -2.084 1.852 -0.0203 0.0074 0.0025
C7 1.807 -0.820 3.562 0.0173 0.0044 0.0237
C8 1.960 1.977 3.042 -0.0052 0.0506 -0.0081
O9 1.060 3.620 4.509 0.0170 -0.0387 -0.0249
C10 3.148 2.737 0.540 -0.0188 -0.0493 0.0434
C11 3.322 5.111 -0.171 0.0123 0.0182 0.0028
O12 4.427 5.647 -2.357 0.0032 -0.0124 -0.0117
C13 2.540 7.345 1.384 0.0181 0.0183 0.0076
O14 3.333 9.573 0.015 -0.0212 0.0131 0.0023
C15 -2.608 -1.487 1.983 -0.0002 -0.0140 -0.0118
C16 -4.368 -2.600 0.355 0.0558 -0.0020 0.0148
H17 -3.621 -8.753 -3.940 -0.0095 0.0143 -0.0067
H18 -3.181 -6.225 -6.169 -0.0109 -0.0045 0.0050
H19 -6.196 -7.688 -5.770 -0.0302 -0.0064 -0.0161
H20 -0.256 -6.196 -2.953 0.0028 -0.0030 -0.0029
H21 2.799 -4.248 -0.091 -0.0105 0.0016 0.0014
H22 1.211 -1.033 5.529 0.0004 0.0012 -0.0013
H23 3.735 -1.633 3.432 -0.0109 0.0030 -0.0035
H24 3.856 1.219 -0.637 -0.0010 0.0038 -0.0019
H25 4.394 7.433 -2.521 0.0008 0.0199 -0.0027
H26 3.428 7.417 3.287 -0.0060 -0.0077 -0.0145
H27 0.545 7.295 1.631 -0.0164 0.0017 0.0038
H28 1.990 10.850 0.121 0.0174 -0.0171 -0.0010
H29 -3.267 -0.205 3.400 -0.0012 0.0076 0.0056
H30 -6.276 -2.149 0.549 -0.0281 0.0030 -0.0030

C=C(C)[SiH2]OCF

Energy above the relaxed shape: 0.1766 hartree

atom x y z Fx Fy Fz
C1 -4.712 -0.091 0.854 0.0888 -0.1000 -0.0866
C2 -2.178 -0.597 -0.069 -0.0967 0.0988 0.0141
C3 -1.672 -2.293 -2.110 -0.1338 -0.2011 0.4041
Si4 -0.124 2.251 0.463 0.0554 -0.0786 0.0422
O5 2.553 1.113 2.295 0.0200 0.0082 -0.0585
C6 4.887 0.459 0.817 -0.0358 0.0290 0.0673
F7 4.352 -1.660 -0.439 0.0046 -0.0101 -0.0246
H8 -6.181 -1.365 0.160 -0.0007 0.0074 0.0079
H9 -5.029 1.465 1.803 -0.0210 0.0702 0.0580
H10 -3.172 -3.831 -2.448 0.0119 0.0265 0.0093
H11 -1.094 -1.983 -3.504 0.1669 0.1059 -0.3666
H12 -0.176 -3.465 -0.789 -0.0195 0.0109 -0.0491
H13 0.887 3.497 -1.647 0.0067 0.0121 -0.0278
H14 -0.843 3.810 2.390 -0.0293 0.0329 0.0270
H15 6.406 0.051 2.201 -0.0119 0.0016 -0.0061
H16 5.442 2.129 -0.290 -0.0057 -0.0137 -0.0107